## Calculated acidities (isolated molecules, 298.15 K, machine-learned potential, ±0.5 kcal/mol)

### O=c1cc(S)cc[nH]1

ion formed: atom | deprotonation enthalpy (kcal/mol)
O=c1cc([S-])cc[nH]1: S | 330.3
O=c1cc(S)cc[n-]1: N | 343.4

### 2-pyridone, O=c1cccc[nH]1

O=c1cccc[n-]1: N | 347.8

### C#CCc1cc(=O)c2ccccc2o1

[C-]#CCc1cc(=O)c2ccccc2o1: C | 369.1

### C#Cc1cc(=O)c2ccccc2o1

[C-]#Cc1cc(=O)c2ccccc2o1: C | 353.9